Computed conformers (gas phase, atoms numbered as in the SMILES, hydrogens last, machine-learned potential, ±0.004 eV)

**OOCCc1ccc(Cl)cc1**

{"conformer": "1", "shape": "H12-O1-O2-C3 -120°; O1-O2-C3-C4 -65°; O2-C3-C4-C5 -59°; C3-C4-C5-C6 81°", "delta_e_ev": 0.000}
{"conformer": "2", "shape": "H12-O1-O2-C3 122°; O1-O2-C3-C4 67°; O2-C3-C4-C5 178°; C3-C4-C5-C6 90°", "delta_e_ev": 0.012}
{"conformer": "3", "shape": "H12-O1-O2-C3 114°; O1-O2-C3-C4 180°; O2-C3-C4-C5 68°; C3-C4-C5-C6 93°", "delta_e_ev": 0.029}
{"conformer": "4", "shape": "H12-O1-O2-C3 -117°; O1-O2-C3-C4 -176°; O2-C3-C4-C5 180°; C3-C4-C5-C6 90°", "delta_e_ev": 0.031}
{"conformer": "5", "shape": "H12-O1-O2-C3 -113°; O1-O2-C3-C4 -174°; O2-C3-C4-C5 70°; C3-C4-C5-C6 99°", "delta_e_ev": 0.045}

**CO[C@@H]1CCC[C@@H](NN)[C@@]1(CN)NCCN(C)c1nnco1**

{"conformer": "1", "shape": "C1-O2-C3-C4 -69°; C6-C7-N8-N9 -154°; C7-N8-N9-H35 144°; C7-C10-C11-N12 -44°; C10-C11-N12-H39 -53°; O2 on C3 axial; N8 on C7 equatorial; C11 on C10 equatorial; N13 on C10 axial; hydrogen bond N12-H···O2 2.18 Å", "delta_e_ev": 0.000}
{"conformer": "2", "shape": "C1-O2-C3-C4 -92°; C6-C7-N8-N9 -68°; C7-N8-N9-H35 -89°; C7-C10-C11-N12 76°; C10-C11-N12-H39 66°; O2 on C3 axial; N8 on C7 equatorial; C11 on C10 equatorial; N13 on C10 axial; hydrogen bond N8-H···N12 2.10 Å", "delta_e_ev": 0.108}
{"conformer": "3", "shape": "C1-O2-C3-C4 -78°; C6-C7-N8-N9 49°; C7-N8-N9-H35 -43°; C7-C10-C11-N12 80°; C10-C11-N12-H39 -59°; O2 on C3 axial; N8 on C7 equatorial; C11 on C10 equatorial; N13 on C10 axial", "delta_e_ev": 0.131}
{"conformer": "4", "shape": "C1-O2-C3-C4 -68°; C6-C7-N8-N9 -145°; C7-N8-N9-H35 -21°; C7-C10-C11-N12 -48°; C10-C11-N12-H39 -59°; O2 on C3 axial; N8 on C7 equatorial; C11 on C10 equatorial; N13 on C10 axial; hydrogen bond N9-H···N12 2.14 Å; hydrogen bond N12-H···O2 2.08 Å", "delta_e_ev": 0.154}
{"conformer": "5", "shape": "C1-O2-C3-C4 -73°; C6-C7-N8-N9 48°; C7-N8-N9-H35 -102°; C7-C10-C11-N12 77°; C10-C11-N12-H39 49°; O2 on C3 axial; N8 on C7 equatorial; C11 on C10 equatorial; N13 on C10 axial", "delta_e_ev": 0.158}

**CO[C@@H]1CCC[C@H](NN)[C@@]1(CN)NCCN(C)c1nnco1**

{"conformer": "1", "shape": "C1-O2-C3-C4 -65°; C6-C7-N8-N9 144°; C7-N8-N9-H35 98°; C7-C10-C11-N12 178°; C10-C11-N12-H39 85°; O2 on C3 axial; N8 on C7 axial; C11 on C10 equatorial; N13 on C10 axial; hydrogen bond N8-H···O2 2.11 Å", "delta_e_ev": 0.000}
{"conformer": "2", "shape": "C1-O2-C3-C4 -90°; C6-C7-N8-N9 -64°; C7-N8-N9-H35 -41°; C7-C10-C11-N12 77°; C10-C11-N12-H39 72°; O2 on C3 equatorial; N8 on C7 equatorial; C11 on C10 axial; N13 on C10 equatorial; hydrogen bond N9-H···N12 2.02 Å", "delta_e_ev": 0.162}
{"conformer": "3", "shape": "C1-O2-C3-C4 -154°; C6-C7-N8-N9 65°; C7-N8-N9-H35 83°; C7-C10-C11-N12 51°; C10-C11-N12-H39 168°", "delta_e_ev": 0.238}
{"conformer": "4", "shape": "C1-O2-C3-C4 -65°; C6-C7-N8-N9 137°; C7-N8-N9-H35 -147°; C7-C10-C11-N12 177°; C10-C11-N12-H39 83°; hydrogen bond N8-H···O2 2.29 Å", "delta_e_ev": 0.323}

**C=C[C@@H](OC)OC(=O)N1C[C@](OC(F)(F)F)(C(N)=O)CO1**

{"conformer": "1", "shape": "C1-C2-C3-O4 9°; C2-C3-O4-C5 -169°; C2-C3-O6-C7 135°; C3-O6-C7-O8 2°; O6-C7-N9-C10 -50°", "delta_e_ev": 0.000}
{"conformer": "2", "shape": "C1-C2-C3-O4 9°; C2-C3-O4-C5 -171°; C2-C3-O6-C7 82°; C3-O6-C7-O8 3°; O6-C7-N9-C10 136°", "delta_e_ev": 0.033}
{"conformer": "3", "shape": "C1-C2-C3-O4 144°; C2-C3-O4-C5 -173°; C2-C3-O6-C7 90°; C3-O6-C7-O8 1°; O6-C7-N9-C10 143°", "delta_e_ev": 0.046}
{"conformer": "4", "shape": "C1-C2-C3-O4 131°; C2-C3-O4-C5 -173°; C2-C3-O6-C7 135°; C3-O6-C7-O8 1°; O6-C7-N9-C10 141°", "delta_e_ev": 0.049}
{"conformer": "5", "shape": "C1-C2-C3-O4 9°; C2-C3-O4-C5 -167°; C2-C3-O6-C7 139°; C3-O6-C7-O8 -1°; O6-C7-N9-C10 -144°", "delta_e_ev": 0.140}

**CN(C)[C@@H](O)C(=O)OCCN**

{"conformer": "1", "shape": "C1-N2-C4-O5 -61°; N2-C4-O5-H19 112°; N2-C4-C6-O7 -119°; C4-C6-O8-C9 -176°; C6-O8-C9-C10 166°; hydrogen bond O5-H···O7 2.04 Å", "delta_e_ev": 0.000}
{"conformer": "2", "shape": "C1-N2-C4-O5 66°; N2-C4-O5-H19 111°; N2-C4-C6-O7 -115°; C4-C6-O8-C9 180°; C6-O8-C9-C10 178°; hydrogen bond O5-H···O7 2.05 Å", "delta_e_ev": 0.022}
{"conformer": "3", "shape": "C1-N2-C4-O5 66°; N2-C4-O5-H19 107°; N2-C4-C6-O7 -113°; C4-C6-O8-C9 -179°; C6-O8-C9-C10 -87°; hydrogen bond O5-H···O7 2.06 Å", "delta_e_ev": 0.049}
{"conformer": "4", "shape": "C1-N2-C4-O5 -60°; N2-C4-O5-H19 109°; N2-C4-C6-O7 -115°; C4-C6-O8-C9 -179°; C6-O8-C9-C10 -82°; hydrogen bond O5-H···O7 2.05 Å", "delta_e_ev": 0.086}
{"conformer": "5", "shape": "C1-N2-C4-O5 -59°; N2-C4-O5-H19 106°; N2-C4-C6-O7 -111°; C4-C6-O8-C9 -180°; C6-O8-C9-C10 -170°; hydrogen bond O5-H···O7 2.07 Å", "delta_e_ev": 0.104}

**C=CCC(=S)OCCC#N**

{"conformer": "1", "shape": "C1-C2-C3-C4 116°; C2-C3-C4-S5 -106°; C3-C4-O6-C7 -173°; C4-O6-C7-C8 81°; O6-C7-C8-C9 56°", "delta_e_ev": 0.000}
{"conformer": "2", "shape": "C1-C2-C3-C4 107°; C2-C3-C4-S5 86°; C3-C4-O6-C7 173°; C4-O6-C7-C8 -82°; O6-C7-C8-C9 -60°", "delta_e_ev": 0.016}
{"conformer": "3", "shape": "C1-C2-C3-C4 115°; C2-C3-C4-S5 94°; C3-C4-O6-C7 177°; C4-O6-C7-C8 -179°; O6-C7-C8-C9 -63°", "delta_e_ev": 0.022}
{"conformer": "4", "shape": "C1-C2-C3-C4 116°; C2-C3-C4-S5 -112°; C3-C4-O6-C7 180°; C4-O6-C7-C8 -178°; O6-C7-C8-C9 63°", "delta_e_ev": 0.024}
{"conformer": "5", "shape": "C1-C2-C3-C4 113°; C2-C3-C4-S5 92°; C3-C4-O6-C7 176°; C4-O6-C7-C8 -83°; O6-C7-C8-C9 -174°", "delta_e_ev": 0.025}